Calculated bond lengths and angles of C#CC/C=C(\Br)C1CC1 (gas phase, atoms numbered as in the SMILES, hydrogens last)

bond    length (Å)
C1#C2   1.205
C2-C3   1.463
C3-C4   1.500
C4=C5   1.331
C5-Br6  1.907
C5-C7   1.476
C7-C8   1.502
C8-C9   1.502
C9-C7   1.506

angle      value (degrees)
C1-C2-C3   178.9
C2-C3-C4   111.5
C3-C4-C5   127.2
C4-C5-Br6  121.0
C4-C5-C7   126.3
Br6-C5-C7  112.7
C5-C7-C8   120.5
C5-C7-C9   118.9
C8-C7-C9   59.9
C7-C8-C9   60.1
C8-C9-C7   59.9